## Proton affinities (calculated, isolated molecules, 298.15 K, from a machine-learned potential, ±0.5 kcal/mol)

### COC=C(O)Cc1cccs1

ion formed: atom; proton affinity (kcal/mol)
- C[OH+]C=C(O)Cc1cccs1: O; 196.6
- COC=C([OH2+])Cc1cccs1: O; 193.4

### COCC(O)=CCc1ccccc1

- C[OH+]CC(O)=CCc1ccccc1: O; 204.4
- COCC([OH2+])=CCc1ccccc1: O; 200.2